# Calculated conformers (gas phase, atoms numbered as in the SMILES, hydrogens last, ±0.1 kcal/mol)

## CS(=O)(=O)[C@]12NCCC[C@H]1C[C@H](C(=O)N[C@@H]1CCN1)N2

conformer: shape | ΔE (kcal/mol)
1: C1-S2-C5-N6 -51°; C11-C12-C13-O14 82°; C12-C13-N15-C16 -178°; C13-N15-C16-C17 -145°; hydrogen bond N15-H···O3 1.92 Å | 0.00
2: C1-S2-C5-N6 -61°; C11-C12-C13-O14 96°; C12-C13-N15-C16 167°; C13-N15-C16-C17 -89°; hydrogen bond N15-H···O3 2.07 Å | 4.61
3: C1-S2-C5-N6 -68°; C11-C12-C13-O14 -141°; C12-C13-N15-C16 -174°; C13-N15-C16-C17 -63°; S2 on C5 equatorial; N20 on C5 axial; C11 on C10 equatorial; hydrogen bond N6-H···O3 2.25 Å | 4.68
4: C1-S2-C5-N6 -158°; C11-C12-C13-O14 27°; C12-C13-N15-C16 -171°; C13-N15-C16-C17 -142°; S2 on C5 axial; N20 on C5 equatorial; C11 on C10 axial | 5.16
5: C1-S2-C5-N6 57°; C11-C12-C13-O14 24°; C12-C13-N15-C16 -12°; C13-N15-C16-C17 -161°; S2 on C5 equatorial; N20 on C5 axial; C11 on C10 equatorial; hydrogen bond N20-H···N19 1.97 Å | 5.52

## CS(=O)(=O)[C@]12NCCC[C@H]1C[C@@H](C(=O)N[C@H]1CCN1)N2

1: C1-S2-C5-N6 57°; C11-C12-C13-O14 -63°; C12-C13-N15-C16 177°; C13-N15-C16-C17 121°; S2 on C5 equatorial; N20 on C5 axial; C11 on C10 equatorial | 0.00
2: C1-S2-C5-N6 -45°; C11-C12-C13-O14 -72°; C12-C13-N15-C16 -179°; C13-N15-C16-C17 -172° | 6.14

## Cc1cc(CNN)ccc1CCCc1nnc(S(N)(=O)=O)[nH]1

1: C3-C4-C5-N6 -101°; C4-C5-N6-N7 -77°; C5-N6-N7-H30 135°; C9-C10-C11-C12 -66°; C10-C11-C12-C13 -76°; hydrogen bond N7-H···O21 2.15 Å | 0.00
2: C3-C4-C5-N6 -10°; C4-C5-N6-N7 -177°; C5-N6-N7-H30 -82°; C9-C10-C11-C12 -104°; C10-C11-C12-C13 57°; hydrogen bond N6-H···O21 2.21 Å | 2.64
3: C3-C4-C5-N6 -16°; C4-C5-N6-N7 -175°; C5-N6-N7-H30 -160°; C9-C10-C11-C12 -70°; C10-C11-C12-C13 -71°; hydrogen bond N6-H···O21 2.21 Å | 4.53
4: C3-C4-C5-N6 -31°; C4-C5-N6-N7 -178°; C5-N6-N7-H30 87°; C9-C10-C11-C12 -31°; C10-C11-C12-C13 -47°; hydrogen bond N6-H···O20 2.30 Å | 5.74
5: C3-C4-C5-N6 -41°; C4-C5-N6-N7 -179°; C5-N6-N7-H30 85°; C9-C10-C11-C12 -28°; C10-C11-C12-C13 -53° | 7.15

## CN([C@H]1CCCCCN1)[C@](O)(C(=O)O)[C@]1(C)OCC[C@@H]1S(C)(=O)=O

1: C1-N2-C3-C4 52°; C1-N2-C10-O11 -170°; N2-C10-O11-H40 -42°; N2-C10-C12-O13 91°; C10-C12-O14-H41 -12°; hydrogen bond O11-H···N9 1.68 Å; hydrogen bond O14-H···O17 1.76 Å | 0.00
2: C1-N2-C3-C4 -77°; C1-N2-C10-O11 -43°; N2-C10-O11-H40 101°; N2-C10-C12-O13 -81°; C10-C12-O14-H41 14°; hydrogen bond O11-H···O17 2.03 Å; hydrogen bond O14-H···O11 1.94 Å | 1.75
3: C1-N2-C3-C4 -74°; C1-N2-C10-O11 157°; N2-C10-O11-H40 -162°; N2-C10-C12-O13 -108°; C10-C12-O14-H41 2°; hydrogen bond N9-H···O17 2.11 Å; hydrogen bond O11-H···O24 1.85 Å; hydrogen bond O14-H···O11 2.12 Å | 2.35
4: C1-N2-C3-C4 55°; C1-N2-C10-O11 165°; N2-C10-O11-H40 -12°; N2-C10-C12-O13 80°; C10-C12-O14-H41 -3°; hydrogen bond N9-H···O23 2.28 Å; hydrogen bond O11-H···N9 1.56 Å; hydrogen bond O14-H···O17 1.86 Å | 3.28
5: C1-N2-C3-C4 -73°; C1-N2-C10-O11 155°; N2-C10-O11-H40 -63°; N2-C10-C12-O13 -96°; C10-C12-O14-H41 177°; hydrogen bond N9-H···O17 2.18 Å | 6.49

## CN([C@H]1CCCCCN1)[C@](O)(C(=O)O)[C@@]1(C)OCC[C@@H]1S(C)(=O)=O

1: C1-N2-C3-C4 145°; C1-N2-C10-O11 152°; N2-C10-O11-H40 131°; N2-C10-C12-O13 -128°; C10-C12-O14-H41 -4°; hydrogen bond O11-H···O23 1.77 Å; hydrogen bond O14-H···N9 1.67 Å | 0.00
2: C1-N2-C3-C4 96°; C1-N2-C10-O11 96°; N2-C10-O11-H40 41°; N2-C10-C12-O13 -68°; C10-C12-O14-H41 2°; hydrogen bond N9-H···O17 2.18 Å; hydrogen bond O11-H···N9 1.62 Å; hydrogen bond O14-H···O11 1.73 Å | 4.35
3: C1-N2-C3-C4 -69°; C1-N2-C10-O11 62°; N2-C10-O11-H40 -142°; N2-C10-C12-O13 135°; C10-C12-O14-H41 8°; hydrogen bond O11-H···O13 1.92 Å; hydrogen bond O14-H···N9 1.67 Å | 5.25
4: C1-N2-C3-C4 -58°; C1-N2-C10-O11 -56°; N2-C10-O11-H40 -33°; N2-C10-C12-O13 -48°; C10-C12-O14-H41 -1°; hydrogen bond O11-H···N9 1.86 Å; hydrogen bond O14-H···O11 1.81 Å | 5.80
5: C1-N2-C3-C4 -62°; C1-N2-C10-O11 -55°; N2-C10-O11-H40 -51°; N2-C10-C12-O13 119°; C10-C12-O14-H41 -176°; hydrogen bond O11-H···N9 1.93 Å | 6.98

## CN([C@H]1CCCCCN1)[C@@](O)(C(=O)O)[C@]1(C)OCC[C@H]1S(C)(=O)=O

1: C1-N2-C3-C4 52°; C1-N2-C10-O11 65°; N2-C10-O11-H40 123°; N2-C10-C12-O13 -132°; C10-C12-O14-H41 170°; hydrogen bond O11-H···O13 1.91 Å | 0.00
2: C1-N2-C3-C4 -48°; C1-N2-C10-O11 61°; N2-C10-O11-H40 118°; N2-C10-C12-O13 -128°; C10-C12-O14-H41 177°; hydrogen bond O11-H···O13 1.94 Å | 0.75
3: C1-N2-C3-C4 54°; C1-N2-C10-O11 68°; N2-C10-O11-H40 134°; N2-C10-C12-O13 59°; C10-C12-O14-H41 -169° | 1.68
4: C1-N2-C3-C4 99°; C1-N2-C10-O11 -178°; N2-C10-O11-H40 -13°; N2-C10-C12-O13 -165°; C10-C12-O14-H41 178°; hydrogen bond O11-H···N9 1.86 Å | 4.23
5: C1-N2-C3-C4 -56°; C1-N2-C10-O11 -162°; N2-C10-O11-H40 133°; N2-C10-C12-O13 -114°; C10-C12-O14-H41 -180°; hydrogen bond O11-H···O13 1.92 Å | 5.22